# Vibrations, calculated (gas phase, harmonic)

## CS(=O)(=O)[C@H](O[C@H]1CCC[C@H]2CCCC[C@H]21)C(F)(F)c1nnc[nH]1, C15H23F2N3O3S

Frequencies (harmonic, cm-1): 12, 27, 30, 43, 60, 73, 81, 119, 146, 162, 176, 177, 188, 210, 218, 230, 257, 268, 287, 296, 322, 342, 352, 370, 379, 382, 408, 446, 461, 485, 488, 514, 527, 562, 572, 607, 631, 646, 678, 691, 740, 774, 812, 815, 841, 849, 859, 862, 868, 894, 909, 949, 956, 961, 974, 983, 988, 998, 1010, 1028, 1037, 1045, 1062, 1066, 1087, 1102, 1110, 1112, 1126, 1141, 1152, 1173, 1177, 1183, 1190, 1220, 1236, 1243, 1254, 1272, 1284, 1292, 1294, 1324, 1334, 1341, 1346, 1349, 1360, 1367, 1372, 1380, 1384, 1388, 1391, 1394, 1399, 1410, 1417, 1427, 1457, 1458, 1467, 1486, 1490, 1495, 1496, 1500, 1507, 1514, 1525, 1585, 3000, 3008, 3016, 3022, 3024, 3028, 3032, 3036, 3041, 3045, 3055, 3067, 3068, 3073, 3075, 3080, 3085, 3087, 3094, 3171, 3194, 3281, 3669
Zero-point energy: 10.568 eV
Entropy at 298.15 K (vibrations below 60 cm^-1 counted as 60): 651.0 J/(mol K)
Rotational constants (GHz): 0.301, 0.179, 0.140

## CS(=O)(=O)[C@H](O[C@H]1CCC[C@H]2CCCC[C@@H]21)C(F)(F)c1nnc[nH]1, C15H23F2N3O3S

Frequencies (harmonic, cm-1): 22, 31, 47, 55, 74, 83, 108, 117, 141, 147, 166, 174, 189, 207, 228, 259, 265, 276, 284, 298, 306, 351, 359, 378, 385, 392, 407, 434, 458, 470, 493, 502, 525, 544, 564, 584, 603, 634, 643, 684, 732, 773, 798, 842, 851, 855, 858, 865, 882, 905, 926, 942, 966, 970, 975, 980, 1004, 1013, 1019, 1023, 1039, 1060, 1069, 1080, 1106, 1121, 1124, 1128, 1142, 1150, 1154, 1163, 1172, 1174, 1189, 1207, 1225, 1240, 1252, 1264, 1276, 1285, 1304, 1316, 1319, 1335, 1342, 1354, 1360, 1371, 1374, 1377, 1379, 1383, 1388, 1393, 1397, 1409, 1411, 1416, 1447, 1451, 1461, 1485, 1492, 1493, 1496, 1499, 1506, 1510, 1522, 1584, 2967, 2985, 2997, 3008, 3014, 3017, 3022, 3023, 3031, 3034, 3045, 3062, 3064, 3069, 3075, 3080, 3085, 3097, 3107, 3165, 3197, 3282, 3621
Zero-point energy: 10.558 eV
Entropy at 298.15 K (vibrations below 60 cm^-1 counted as 60): 646.9 J/(mol K)
Rotational constants (GHz): 0.392, 0.155, 0.128